Calculated reaction thermochemistry (isolated molecules, 298.15 K, ±3 kJ/mol)

| reaction | heat of reaction (kJ/mol) | ΔG (kJ/mol) | log10 K |
| --- | --- | --- | --- |
| COC(=O)CC(N)Cc1ccccc1 + nitric acid, O[N+](=O)[O-] = COC(=O)CC(N)Cc1ccccc1[N+](=O)[O-] + water, O | -117 | -109 | 19.1 |
| COCC(N)CC(C)C + methane, C = propane, CCC + CCC(N)COC | 17 | 10 | -1.7 |
| COCC(N)CC(N)=O + methane, C = acetamide, CC(N)=O + COCC(C)N | 20 | 4 | -0.6 |
| COCC(N)CNC(C)=O + methane, C = CC(=O)NCC(C)N + dimethyl ether, COC | 26 | 18 | -3.2 |